Computed bond lengths and angles of O=C(CC(=O)N[C@@H]1CC[C@H]2CCC[C@H]2CCN1)Nc1cnsc1 (gas phase, atoms numbered as in the SMILES, hydrogens last)

bond: length (Å)
O1=C2: 1.218
C2-C3: 1.525
C3-C4: 1.514
C4=O5: 1.232
C4-N6: 1.341
N6-C7: 1.466
C7-C8: 1.520
C8-C9: 1.528
C9-C10: 1.535
C10-C11: 1.549
C11-C12: 1.524
C12-C13: 1.521
C13-C14: 1.532
C14-C15: 1.525
C15-C16: 1.525
C16-N17: 1.459
C2-N18: 1.356
N18-C19: 1.394
C19:C20: 1.422
C20:N21: 1.316
N21:S22: 1.643
S22:C23: 1.700
N17-C7: 1.447
C23:C19: 1.373
C14-C10: 1.571
C3-H24: 1.086
C3-H25: 1.092
N6-H26: 1.005
C7-H27: 1.092
C8-H28: 1.096
C8-H29: 1.090
C9-H30: 1.094
C9-H31: 1.092
C10-H32: 1.094
C11-H33: 1.089
C11-H34: 1.093
C12-H35: 1.093
C12-H36: 1.089
C13-H37: 1.095
C13-H38: 1.090
C14-H39: 1.097
C15-H40: 1.092
C15-H41: 1.094
C16-H42: 1.091
C16-H43: 1.091
N17-H44: 1.011
N18-H45: 1.015
C20-H46: 1.082
C23-H47: 1.075

angle: value (degrees)
O1-C2-C3: 120.7
O1-C2-N18: 124.5
C3-C2-N18: 114.8
C2-C3-C4: 115.2
C3-C4-O5: 121.8
C3-C4-N6: 116.1
O5-C4-N6: 122.1
C4-N6-C7: 122.5
N6-C7-C8: 110.2
N6-C7-N17: 107.3
C8-C7-N17: 113.5
C7-C8-C9: 115.4
C8-C9-C10: 117.8
C9-C10-C11: 109.5